Calculated acidities of N#CNC(=O)c1ccccn1 (gas phase, 298.15 K, machine-learned potential, ±0.5 kcal/mol):

| ion formed | atom | deprotonation enthalpy (kcal/mol) |
| --- | --- | --- |
| N#C[N-]C(=O)c1ccccn1 | N | 330.7 |